Computed conformers (isolated molecules, atoms numbered as in the SMILES, hydrogens last, from a machine-learned potential, ±0.1 kcal/mol)

**CC[C@H]1NC[C@H](B(O)OC(=O)Oc2c([N+](=O)[O-])ccc(O)c2Cl)S1**

conformer: shape | relative energy (kcal/mol)
1: C1-C2-C3-N4 67°; C5-C6-B7-O8 -103°; C6-B7-O8-H35 -3°; C6-B7-O9-C10 11°; B7-O9-C10-O11 18° | 0.00
2: C1-C2-C3-N4 178°; C5-C6-B7-O8 -89°; C6-B7-O8-H35 -7°; C6-B7-O9-C10 -8°; B7-O9-C10-O11 -32° | 0.43
3: C1-C2-C3-N4 -53°; C5-C6-B7-O8 -101°; C6-B7-O8-H35 -4°; C6-B7-O9-C10 10°; B7-O9-C10-O11 15° | 0.44
4: C1-C2-C3-N4 179°; C5-C6-B7-O8 -7°; C6-B7-O8-H35 -176°; C6-B7-O9-C10 -12°; B7-O9-C10-O11 -23° | 1.73
5: C1-C2-C3-N4 177°; C5-C6-B7-O8 -100°; C6-B7-O8-H35 -5°; C6-B7-O9-C10 -175°; B7-O9-C10-O11 14° | 2.81

**CC[C@H]1NC[C@@H]([C@H](C)c2cc3c(nnn3CO)nc2/C=N/O)N1**

1: C1-C2-C3-N4 -178°; C5-C6-C7-C8 179°; C6-C7-C9-C10 76°; N14-N15-C16-O17 -97°; N15-C16-O17-H41 69° | 0.00
2: C1-C2-C3-N4 65°; C5-C6-C7-C8 179°; C6-C7-C9-C10 76°; N14-N15-C16-O17 -98°; N15-C16-O17-H41 69° | 0.30
3: C1-C2-C3-N4 64°; C5-C6-C7-C8 -70°; C6-C7-C9-C10 27°; N14-N15-C16-O17 95°; N15-C16-O17-H41 -68° | 1.88
4: C1-C2-C3-N4 66°; C5-C6-C7-C8 55°; C6-C7-C9-C10 106°; N14-N15-C16-O17 103°; N15-C16-O17-H41 -69° | 4.85
5: C1-C2-C3-N4 -62°; C5-C6-C7-C8 173°; C6-C7-C9-C10 43°; N14-N15-C16-O17 95°; N15-C16-O17-H41 -68° | 4.98

**CC[C@H]1NC[C@@H]([C@H](C)c2cc3c(nnn3CO)nc2/C=N\O)N1**

1: C1-C2-C3-N4 68°; C5-C6-C7-C8 -176°; C6-C7-C9-C10 72°; N14-N15-C16-O17 -100°; N15-C16-O17-H41 68° | 0.00
2: C1-C2-C3-N4 -57°; C5-C6-C7-C8 171°; C6-C7-C9-C10 52°; N14-N15-C16-O17 -100°; N15-C16-O17-H41 68° | 0.34
3: C1-C2-C3-N4 179°; C5-C6-C7-C8 176°; C6-C7-C9-C10 53°; N14-N15-C16-O17 90°; N15-C16-O17-H41 -68° | 0.75
4: C1-C2-C3-N4 65°; C5-C6-C7-C8 177°; C6-C7-C9-C10 72°; N14-N15-C16-O17 101°; N15-C16-O17-H41 -172° | 1.21
5: C1-C2-C3-N4 69°; C5-C6-C7-C8 -63°; C6-C7-C9-C10 32°; N14-N15-C16-O17 100°; N15-C16-O17-H41 -68° | 3.50

**CC[C@H]1NC[C@](CO)([N+](=O)[O-])S1**

1: C1-C2-C3-N4 178°; C5-C6-C7-O8 -60°; C6-C7-O8-H24 -80°; C5-C6-N9-O10 143°; hydrogen bond O8-H···O10 2.29 Å | 0.00
2: C1-C2-C3-N4 66°; C5-C6-C7-O8 57°; C6-C7-O8-H24 62°; C5-C6-N9-O10 -24° | 0.92
3: C1-C2-C3-N4 179°; C5-C6-C7-O8 58°; C6-C7-O8-H24 66°; C5-C6-N9-O10 23° | 2.26